Calculated enthalpies of homolysis (isolated molecules, 298.15 K, ±2 kJ/mol)

**CC(C)(C)C=CCN**

bond  radicals formed           enthalpy of homolysis (kJ/mol)
C-H   CC(C)(C)[C]=CCN + [H]     453
C-H   CC(C)(C)C=[C]CN + [H]     451
C-H   [CH2]C(C)(C)C=CCN + [H]   428
N-H   CC(C)(C)C=CC[NH] + [H]    420
C-C   C[C](C)C + [CH]=CCN       410
C-C   [CH]=CC(C)(C)C + [CH2]N   389
C-H   CC(C)(C)C=C[CH]N + [H]    327
C-C   [CH3] + C[C](C)C=CCN      307
C-N   [CH2]C=CC(C)(C)C + [NH2]  298

**CC(C)(C)C=CP(=O)(O)O**

bond  radicals formed                 enthalpy of homolysis (kJ/mol)
O-P   CC(C)(C)C=C[P](=O)O + [OH]      504
O-H   CC(C)(C)C=CP([O])(=O)O + [H]    479
C-H   CC(C)(C)C=[C]P(=O)(O)O + [H]    455
C-H   CC(C)(C)[C]=CP(=O)(O)O + [H]    454
C-H   [CH2]C(C)(C)C=CP(=O)(O)O + [H]  430
C-P   [CH]=CC(C)(C)C + O=[P](O)O      430
C-C   C[C](C)C + [CH]=CP(=O)(O)O      416
C-C   [CH3] + C[C](C)C=CP(=O)(O)O     303

**CC(C)(C)C=C[N+](=O)[O-]**

bond  radicals formed                    enthalpy of homolysis (kJ/mol)
C-H   CC(C)(C)C=[C][N+](=O)[O-] + [H]    487
C-H   CC(C)(C)[C]=C[N+](=O)[O-] + [H]    462
C-H   [CH2]C(C)(C)C=C[N+](=O)[O-] + [H]  429
C-C   C[C](C)C + [CH]=C[N+](=O)[O-]      428
C-N   [CH]=CC(C)(C)C + O=[N+][O-]        303
C-C   [CH3] + C[C](C)C=C[N+](=O)[O-]     296

**CC(C)(C)C=Cc1ccccc1**

bond  radicals formed                enthalpy of homolysis (kJ/mol)
C-C   [CH]=CC(C)(C)C + [c]1ccccc1    485
C-H   CC(C)(C)C=Cc1cc[c]cc1 + [H]    473
C-H   CC(C)(C)C=Cc1c[c]ccc1 + [H]    470
C-H   CC(C)(C)C=Cc1[c]cccc1 + [H]    468
C-H   CC(C)(C)[C]=Cc1ccccc1 + [H]    450
C-H   CC(C)(C)C=[C]c1ccccc1 + [H]    429
C-H   [CH2]C(C)(C)C=Cc1ccccc1 + [H]  427
C-C   C[C](C)C + [CH]=Cc1ccccc1      410
C-C   [CH3] + C[C](C)C=Cc1ccccc1     287